Reaction thermochemistry (calculated, isolated molecules, 298.15 K, from a machine-learned potential, ±0.03 eV)

reaction: type | reaction enthalpy (eV) | Gibbs energy of reaction (eV)
C1CC2CCOC2N1 + ClCl -> ClC1CC2CCOC2N1 + Cl: chlorination of a saturated carbon | -1.670 | -1.645
C1CC2CCOCC2N1 + ClCl -> ClC12CCNC1COCC2 + Cl: chlorination of a saturated carbon | -1.458 | -1.411
C1CC2CCSC2CS1 + OO -> O=S1CCC2CCSCC21 + O: oxidation of the sulfur atom with hydrogen peroxide | -2.234 | -2.187